**Conformers (calculated, isolated molecules, atoms numbered as in the SMILES, hydrogens last, ±0.4 kJ/mol)**

C=CCC(=O)O[C@@H](C=C)c1ccc(Cl)cc1:

conformer: shape | relative energy (kJ/mol)
- 1: C1-C2-C3-C4 -131°; C2-C3-C4-O5 -16°; C3-C4-O6-C7 175°; C4-O6-C7-C8 156°; O6-C7-C8-C9 0° | 0.0
- 2: C1-C2-C3-C4 128°; C2-C3-C4-O5 9°; C3-C4-O6-C7 179°; C4-O6-C7-C8 153°; O6-C7-C8-C9 1° | 0.4
- 3: C1-C2-C3-C4 132°; C2-C3-C4-O5 26°; C3-C4-O6-C7 -179°; C4-O6-C7-C8 155°; O6-C7-C8-C9 0° | 0.6
- 4: C1-C2-C3-C4 120°; C2-C3-C4-O5 76°; C3-C4-O6-C7 174°; C4-O6-C7-C8 157°; O6-C7-C8-C9 1° | 0.9

C=CCC(=O)O[C@@H](C=C)c1ccc([N+](=O)[O-])cc1:

- 1: C1-C2-C3-C4 -128°; C2-C3-C4-O5 -18°; C3-C4-O6-C7 176°; C4-O6-C7-C8 158°; O6-C7-C8-C9 0° | 0.0
- 2: C1-C2-C3-C4 127°; C2-C3-C4-O5 6°; C3-C4-O6-C7 178°; C4-O6-C7-C8 158°; O6-C7-C8-C9 0° | 0.3
- 3: C1-C2-C3-C4 117°; C2-C3-C4-O5 81°; C3-C4-O6-C7 173°; C4-O6-C7-C8 160°; O6-C7-C8-C9 1° | 0.4
- 4: C1-C2-C3-C4 131°; C2-C3-C4-O5 27°; C3-C4-O6-C7 -179°; C4-O6-C7-C8 158°; O6-C7-C8-C9 1° | 0.5
- 5: C1-C2-C3-C4 -117°; C2-C3-C4-O5 -109°; C3-C4-O6-C7 -179°; C4-O6-C7-C8 153°; O6-C7-C8-C9 -3° | 1.7

C=CCC(=O)O[C@@H](C=C)c1ccco1:

- 1: C1-C2-C3-C4 116°; C2-C3-C4-O5 -126°; C3-C4-O6-C7 -180°; C4-O6-C7-C8 90°; O6-C7-C8-C9 3° | 0.0
- 2: C1-C2-C3-C4 130°; C2-C3-C4-O5 11°; C3-C4-O6-C7 180°; C4-O6-C7-C8 154°; O6-C7-C8-C9 -121° | 0.3
- 3: C1-C2-C3-C4 -130°; C2-C3-C4-O5 -15°; C3-C4-O6-C7 175°; C4-O6-C7-C8 155°; O6-C7-C8-C9 -3° | 0.7
- 4: C1-C2-C3-C4 129°; C2-C3-C4-O5 30°; C3-C4-O6-C7 -177°; C4-O6-C7-C8 92°; O6-C7-C8-C9 7° | 1.2
- 5: C1-C2-C3-C4 130°; C2-C3-C4-O5 9°; C3-C4-O6-C7 179°; C4-O6-C7-C8 153°; O6-C7-C8-C9 -3° | 1.2

C=CC[C@@H](C=C)OC(=O)CC(C)=O:

- 1: C1-C2-C3-C4 -121°; C2-C3-C4-C5 -65°; C3-C4-C5-C6 124°; C3-C4-O7-C8 78°; C4-O7-C8-O9 0° | 0.0
- 2: C1-C2-C3-C4 116°; C2-C3-C4-C5 -179°; C3-C4-C5-C6 -118°; C3-C4-O7-C8 105°; C4-O7-C8-O9 2° | 0.0
- 3: C1-C2-C3-C4 115°; C2-C3-C4-C5 179°; C3-C4-C5-C6 120°; C3-C4-O7-C8 99°; C4-O7-C8-O9 5° | 0.2
- 4: C1-C2-C3-C4 -119°; C2-C3-C4-C5 68°; C3-C4-C5-C6 122°; C3-C4-O7-C8 83°; C4-O7-C8-O9 0° | 1.7
- 5: C1-C2-C3-C4 -119°; C2-C3-C4-C5 68°; C3-C4-C5-C6 -116°; C3-C4-O7-C8 84°; C4-O7-C8-O9 1° | 2.8

C=CC[C@@H](C=C)OC(=O)CCC(=O)O:

- 1: C1-C2-C3-C4 111°; C2-C3-C4-C5 60°; C3-C4-C5-C6 115°; C3-C4-O7-C8 153°; C4-O7-C8-O9 -1° | 0.0
- 2: C1-C2-C3-C4 122°; C2-C3-C4-C5 -62°; C3-C4-C5-C6 121°; C3-C4-O7-C8 79°; C4-O7-C8-O9 3° | 1.8
- 3: C1-C2-C3-C4 129°; C2-C3-C4-C5 177°; C3-C4-C5-C6 114°; C3-C4-O7-C8 148°; C4-O7-C8-O9 2° | 2.8
- 4: C1-C2-C3-C4 11°; C2-C3-C4-C5 72°; C3-C4-C5-C6 123°; C3-C4-O7-C8 83°; C4-O7-C8-O9 2° | 4.3
- 5: C1-C2-C3-C4 -122°; C2-C3-C4-C5 -68°; C3-C4-C5-C6 120°; C3-C4-O7-C8 75°; C4-O7-C8-O9 3° | 5.5

C=CC[C@@H](C=C)OC(=O)COC:

- 1: C1-C2-C3-C4 117°; C2-C3-C4-C5 179°; C3-C4-C5-C6 120°; C3-C4-O7-C8 99°; C4-O7-C8-O9 6° | 0.0
- 2: C1-C2-C3-C4 122°; C2-C3-C4-C5 179°; C3-C4-C5-C6 119°; C3-C4-O7-C8 102°; C4-O7-C8-O9 1° | 0.9
- 3: C1-C2-C3-C4 -121°; C2-C3-C4-C5 -66°; C3-C4-C5-C6 120°; C3-C4-O7-C8 76°; C4-O7-C8-O9 2° | 1.1
- 4: C1-C2-C3-C4 -123°; C2-C3-C4-C5 -64°; C3-C4-C5-C6 122°; C3-C4-O7-C8 78°; C4-O7-C8-O9 0° | 1.1
- 5: C1-C2-C3-C4 116°; C2-C3-C4-C5 -178°; C3-C4-C5-C6 -8°; C3-C4-O7-C8 98°; C4-O7-C8-O9 6° | 1.7